Computed reaction energies (gas phase, 298.15 K, ±0.5 to 1 kcal/mol)

| reaction | type | ΔH (kcal/mol) | Gibbs energy of reaction (kcal/mol) | log10 K |
| --- | --- | --- | --- | --- |
| CC(=O)NCC(=O)Nc1cccc(C(=O)O)c1 + methane (C) = CC(=O)Nc1cccc(C(=O)O)c1 + N-methylacetamide (CNC(C)=O) | exchange of groups with methane | 6.8 | 2.0 | -1.5 |
| CC(=O)NCC(=O)Nc1cccc(C(=O)O)c1 + methanol (CO) = COC(=O)c1cccc(NC(=O)CNC(C)=O)c1 + water (O) | esterification with methanol | -4.9 | -3.6 | 2.6 |
| CC(=O)NCC(=O)Nc1cccc(C(=O)O)c1 + nitric acid (O[N+](=O)[O-]) = CC(=O)NCC(=O)Nc1cc(C(=O)O)cc([N+](=O)[O-])c1 + water (O) | nitration of the aromatic ring with nitric acid | -28.9 | -27.2 | 20.0 |
| CC(=O)NCC(=O)Nc1cccc(C(=O)O)c1 + chlorine (ClCl) = CC(=O)NCC(=O)Nc1ccc(Cl)c(C(=O)O)c1 + hydrogen chloride (Cl) | chlorination of the aromatic ring | -23.8 | -23.0 | 16.9 |
| CC(=O)NCC(=O)Nc1cccc(C(=O)O)c1 + chlorine (ClCl) = CC(=O)NC(Cl)C(=O)Nc1cccc(C(=O)O)c1 + hydrogen chloride (Cl) | chlorination of a saturated carbon | -26.4 | -26.4 | 19.3 |
| CC(=O)NCC(=O)Nc1cccc(C(=O)O)c1 + chlorine (ClCl) = CC(=O)NCC(=O)Nc1cc(Cl)cc(C(=O)O)c1 + hydrogen chloride (Cl) | chlorination of the aromatic ring | -28.8 | -28.2 | 20.6 |
| CC(=O)NCC(=O)Nc1cccc(C(=O)O)c1 + chlorine (ClCl) = O=C(CCl)NCC(=O)Nc1cccc(C(=O)O)c1 + hydrogen chloride (Cl) | chlorination of a saturated carbon | -25.3 | -23.9 | 17.5 |
| CC(=O)NCC(=O)Nc1cccc(C(=O)O)c1 + water (O) = CC(=O)NCC(=O)O + Nc1cccc(C(=O)O)c1 | hydrolysis of the C(=O)-N bond | 4.4 | 1.4 | -1.0 |
| CCCOc1cccc(N)c1 + chlorine (ClCl) = CCCOc1cc(N)ccc1Cl + hydrogen chloride (Cl) | chlorination of the aromatic ring | -27.6 | -27.0 | 19.8 |
| CCCOc1cccc(N)c1 + chlorine (ClCl) = CC(Cl)COc1cccc(N)c1 + hydrogen chloride (Cl) | chlorination of a saturated carbon | -30.9 | -30.0 | 22.0 |
| CCCOc1cccc(N)c1 + methane (C) = propane (CCC) + COc1cccc(N)c1 | exchange of groups with methane | 5.9 | 4.3 | -3.2 |
| CCCOc1cccc(N)c1 + chlorine (ClCl) = Nc1cccc(OCCCCl)c1 + hydrogen chloride (Cl) | chlorination of a saturated carbon | -28.9 | -27.9 | 20.4 |
| CCCOc1cccc(N)c1 + chlorine (ClCl) = CCCOc1cc(N)cc(Cl)c1 + hydrogen chloride (Cl) | chlorination of the aromatic ring | -29.9 | -29.3 | 21.5 |
| CCCOc1cccc(N)c1 + nitric acid (O[N+](=O)[O-]) = CCCOc1cc(N)ccc1[N+](=O)[O-] + water (O) | nitration of the aromatic ring with nitric acid | -27.1 | -25.6 | 18.8 |
| CCCOc1cccc(N)c1 + nitric acid (O[N+](=O)[O-]) = CCCOc1cccc(N)c1[N+](=O)[O-] + water (O) | nitration of the aromatic ring with nitric acid | -27.4 | -25.5 | 18.7 |
| CN(CC(C)(C)C)C(=O)CN + water (O) = CNCC(C)(C)C + glycine (NCC(=O)O) | hydrolysis of the C(=O)-N bond | 5.9 | 4.0 | -2.9 |
| CN(CC(C)(C)C)C(=O)CN + chlorine (ClCl) = CN(CC(C)(C)CCl)C(=O)CN + hydrogen chloride (Cl) | chlorination of a saturated carbon | -29.0 | -28.1 | 20.6 |
| CN(CC(C)(C)C)C(=O)CN + chlorine (ClCl) = CC(C)(C)CN(CCl)C(=O)CN + hydrogen chloride (Cl) | chlorination of a saturated carbon | -31.5 | -30.4 | 22.3 |
| CN(CC(C)(C)C)C(=O)CN + methane (C) = neopentane (CC(C)(C)C) + CN(C)C(=O)CN | exchange of groups with methane | 3.9 | 1.9 | -1.4 |
| CN(CC(C)(C)C)C(=O)CN + methane (C) = ethane (CC) + CC(C)CN(C)C(=O)CN | exchange of groups with methane | 4.5 | 2.8 | -2.0 |
| CCCC(O)C(N)=O + water (O) = CCCC(O)C(=O)O + ammonia (N) | hydrolysis of the C(=O)-N bond | 1.9 | 2.3 | -1.7 |
| CCCC(O)C(N)=O = CCCC(=O)C(N)=O + hydrogen ([H][H]) | loss of hydrogen from the alcohol | 16.2 | 7.3 | -5.3 |
| CCCC(O)C(N)=O + chlorine (ClCl) = CCC(Cl)C(O)C(N)=O + hydrogen chloride (Cl) | chlorination of a saturated carbon | -32.2 | -31.1 | 22.8 |
| CCCC(O)C(N)=O = CCC=CC(N)=O + water (O) | loss of water | 9.9 | -1.7 | 1.3 |
| CCCC(O)C(N)=O + methane (C) = CC(O)C(N)=O + propane (CCC) | exchange of groups with methane | 3.0 | 1.3 | -1.0 |
| CCCC(O)C(N)=O + chlorine (ClCl) = NC(=O)C(O)CCCCl + hydrogen chloride (Cl) | chlorination of a saturated carbon | -29.6 | -28.5 | 20.9 |